## Isomers (calculated, isolated molecules, 298.15 K)

### C11H14 (±0.2 kcal/mol)

isomer: relative enthalpy (kcal/mol)
- C=C(C)/C(=C/C#CC)C1CC1: 0.0
- C=C(C)/C(=C\C#CC)C1CC1: 2.3

### C8H15NO2S2 (±0.6 kcal/mol)

- NS(=O)(=O)[C@@]12CCCC[C@@H]1SCC2: 0.0
- NS(=O)(=O)[C@@]12CCCC[C@@H]1CSC2: 0.1
- CS(=O)(=O)[C@@]12CCN[C@@H]1CSCC2: 14.4
- C=C[C@@H]1SCCC[C@H]1S(=O)(=O)NC: 24.4